# Effects of one substituent (computed, gas phase, 298.15 K, ±0.02 eV)

## Bond dissociation enthalpy

{"substituent": "phenyl", "molecule": "C#CCCCCCc1ccccc1", "product": "C#C[CH2] + [CH2]CCCc1ccccc1", "bond_dissociation_enthalpy_ev": 3.406}
{"substituent": "formyl", "molecule": "C#CCCCCCC=O", "product": "C#C[CH2] + [CH2]CCCC=O", "bond_dissociation_enthalpy_ev": 3.416}
{"substituent": "methylthio", "molecule": "C#CCCCCCSC", "product": "C#C[CH2] + [CH2]CCCSC", "bond_dissociation_enthalpy_ev": 3.412}
{"substituent": "methoxy", "molecule": "C#CCCCCCOC", "product": "C#C[CH2] + [CH2]CCCOC", "bond_dissociation_enthalpy_ev": 3.409}
{"substituent": "cyano", "molecule": "C#CCCCCCC#N", "product": "C#C[CH2] + [CH2]CCCC#N", "bond_dissociation_enthalpy_ev": 3.405}
{"substituent": "trifluoromethyl", "molecule": "C#CCCCCCC(F)(F)F", "product": "C#C[CH2] + [CH2]CCCC(F)(F)F", "bond_dissociation_enthalpy_ev": 3.410}
{"substituent": "cyclopropyl", "molecule": "C#CCCCCCC1CC1", "product": "C#C[CH2] + [CH2]CCCC1CC1", "bond_dissociation_enthalpy_ev": 3.409}
{"substituent": "tert-butyl", "molecule": "C#CCCCCCC(C)(C)C", "product": "C#C[CH2] + [CH2]CCCC(C)(C)C", "bond_dissociation_enthalpy_ev": 3.407}
{"substituent": "methyl", "molecule": "C#CCCCCCC", "product": "C#C[CH2] + [CH2]CCCC", "bond_dissociation_enthalpy_ev": 3.392}
{"substituent": "acetyl", "molecule": "C#CCCCCCC(C)=O", "product": "C#C[CH2] + [CH2]CCCC(C)=O", "bond_dissociation_enthalpy_ev": 3.413}
{"substituent": "vinyl", "molecule": "C#CCCCCCC=C", "product": "C#C[CH2] + [CH2]CCCC=C", "bond_dissociation_enthalpy_ev": 3.408}
{"substituent": "methylsulfonyl", "molecule": "C#CCCCCCS(C)(=O)=O", "product": "C#C[CH2] + [CH2]CCCS(C)(=O)=O", "bond_dissociation_enthalpy_ev": 3.422}

## Deprotonation enthalpy

{"substituent": "4-fluorophenyl", "molecule": "CC(=O)OOCc1ccc(F)cc1", "product": "[CH2-]C(=O)OOCc1ccc(F)cc1", "deprotonation_enthalpy_ev": 15.635}
{"substituent": "methoxymethyl", "molecule": "COCCOOC(C)=O", "product": "[CH2-]C(=O)OOCCOC", "deprotonation_enthalpy_ev": 15.822}
{"substituent": "carboxymethyl", "molecule": "CC(=O)OOCCC(=O)O", "product": "[CH2-]C(=O)OOCCC(=O)O", "deprotonation_enthalpy_ev": 14.960}
{"substituent": "methylsulfinyl", "molecule": "CC(=O)OOCS(C)=O", "product": "[CH2-]C(=O)OOCS(C)=O", "deprotonation_enthalpy_ev": 15.480}
{"substituent": "methoxycarbonyl", "molecule": "COC(=O)COOC(C)=O", "product": "[CH2-]C(=O)OOCC(=O)OC", "deprotonation_enthalpy_ev": 15.764}
{"substituent": "oxiranyl", "molecule": "CC(=O)OOCC1CO1", "product": "[CH2-]C(=O)OOCC1CO1", "deprotonation_enthalpy_ev": 15.755}
{"substituent": "benzyl", "molecule": "CC(=O)OOCCc1ccccc1", "product": "[CH2-]C(=O)OOCCc1ccccc1", "deprotonation_enthalpy_ev": 15.716}
{"substituent": "cyanomethyl", "molecule": "CC(=O)OOCCC#N", "product": "[CH2-]C(=O)OOCCC#N", "deprotonation_enthalpy_ev": 15.516}
{"substituent": "4-aminophenyl", "molecule": "CC(=O)OOCc1ccc(N)cc1", "product": "[CH2-]C(=O)OOCc1ccc(N)cc1", "deprotonation_enthalpy_ev": 15.807}
{"substituent": "ethynyl", "molecule": "C#CCOOC(C)=O", "product": "C#CCOOC([CH2-])=O", "deprotonation_enthalpy_ev": 15.725}
{"substituent": "cyano", "molecule": "CC(=O)OOCC#N", "product": "[CH2-]C(=O)OOCC#N", "deprotonation_enthalpy_ev": 15.404}
{"substituent": "4-pyridyl", "molecule": "CC(=O)OOCc1ccncc1", "product": "[CH2-]C(=O)OOCc1ccncc1", "deprotonation_enthalpy_ev": 15.580}